Electron affinities of radicals (calculated, gas phase, 298.15 K, from a machine-learned potential, ±1.9 kJ/mol):

radical             anion                electron affinity (kJ/mol)
CN1CCO[C](C#N)C1    CN1CCO[C-](C#N)C1    126.6
C[Si](C)(C)OC=C[S]  C[Si](C)(C)OC=C[S-]  185.0
[O]Cc1ccoc1         [O-]Cc1ccoc1         200.9
CC(=O)[CH]C(O)CN    CC(=O)[CH-]C(O)CN    227.1
[CH2]C(=O)CC(O)CN   [CH2-]C(=O)CC(O)CN   237.9
CC(=O)CC([O])CN     CC(=O)CC([O-])CN     251.6